**Bond dissociation enthalpy by substituent (calculated, isolated molecules, 298.15 K, ±2 kJ/mol)**

substituent,molecule,product,bond dissociation enthalpy (kJ/mol)
cyclopropyl,CP(C)(=O)c1ccc(C2CC2)cc1,CP(C)(=O)c1[c]cc(C2CC2)cc1 + [H],465
phenyl,CP(C)(=O)c1ccc(-c2ccccc2)cc1,CP(C)(=O)c1[c]cc(-c2ccccc2)cc1 + [H],466
H,CP(C)(=O)c1ccccc1,CP(C)(=O)c1[c]cccc1 + [H],466
methylthio,CSc1ccc(P(C)(C)=O)cc1,CSc1c[c]c(P(C)(C)=O)cc1 + [H],466
methoxy,COc1ccc(P(C)(C)=O)cc1,COc1c[c]c(P(C)(C)=O)cc1 + [H],467
carboxy,CP(C)(=O)c1ccc(C(=O)O)cc1,CP(C)(=O)c1[c]cc(C(=O)O)cc1 + [H],468
trifluoromethyl,CP(C)(=O)c1ccc(C(F)(F)F)cc1,CP(C)(=O)c1[c]cc(C(F)(F)F)cc1 + [H],469
methoxycarbonyl,COC(=O)c1ccc(P(C)(C)=O)cc1,COC(=O)c1c[c]c(P(C)(C)=O)cc1 + [H],482

substituent,molecule,product,bond dissociation enthalpy (kJ/mol)
H,c1ccc(-c2ccc3cccnc3c2)cc1,[c]1cc2cccnc2cc1-c1ccccc1 + [H],471
ethyl,CCc1ccc2ccc(-c3ccccc3)cc2n1,CCc1ccc2c[c]c(-c3ccccc3)cc2n1 + [H],472
ethynyl,C#Cc1ccc2ccc(-c3ccccc3)cc2n1,C#Cc1ccc2c[c]c(-c3ccccc3)cc2n1 + [H],472
aminomethyl,NCc1ccc2ccc(-c3ccccc3)cc2n1,NCc1ccc2c[c]c(-c3ccccc3)cc2n1 + [H],472
cyano,N#Cc1ccc2ccc(-c3ccccc3)cc2n1,N#Cc1ccc2c[c]c(-c3ccccc3)cc2n1 + [H],472
mercapto,Sc1ccc2ccc(-c3ccccc3)cc2n1,Sc1ccc2c[c]c(-c3ccccc3)cc2n1 + [H],472
chloro,Clc1ccc2ccc(-c3ccccc3)cc2n1,Clc1ccc2c[c]c(-c3ccccc3)cc2n1 + [H],472
bromo,Brc1ccc2ccc(-c3ccccc3)cc2n1,Brc1ccc2c[c]c(-c3ccccc3)cc2n1 + [H],472
methylthio,CSc1ccc2ccc(-c3ccccc3)cc2n1,CSc1ccc2c[c]c(-c3ccccc3)cc2n1 + [H],472
methoxy,COc1ccc2ccc(-c3ccccc3)cc2n1,COc1ccc2c[c]c(-c3ccccc3)cc2n1 + [H],473
fluoro,Fc1ccc2ccc(-c3ccccc3)cc2n1,Fc1ccc2c[c]c(-c3ccccc3)cc2n1 + [H],473
hydroxy,Oc1ccc2ccc(-c3ccccc3)cc2n1,Oc1ccc2c[c]c(-c3ccccc3)cc2n1 + [H],473

substituent,molecule,product,bond dissociation enthalpy (kJ/mol)
tert-butyl,CC(C)(C)c1ccnc(CN)n1,CC(C)(C)c1c[c]nc(CN)n1 + [H],443
H,NCc1ncccn1,NCc1n[c]ccn1 + [H],444
isopropyl,CC(C)c1ccnc(CN)n1,CC(C)c1c[c]nc(CN)n1 + [H],444
ethyl,CCc1ccnc(CN)n1,CCc1c[c]nc(CN)n1 + [H],445
aminomethyl,NCc1ccnc(CN)n1,NCc1c[c]nc(CN)n1 + [H],445
mercapto,NCc1nccc(S)n1,NCc1n[c]cc(S)n1 + [H],448
amino,NCc1nccc(N)n1,NCc1n[c]cc(N)n1 + [H],448
cyano,N#Cc1ccnc(CN)n1,N#Cc1c[c]nc(CN)n1 + [H],448
carbamoyl,NCc1nccc(C(N)=O)n1,NCc1n[c]cc(C(N)=O)n1 + [H],448
acetamido,CC(=O)Nc1ccnc(CN)n1,CC(=O)Nc1c[c]nc(CN)n1 + [H],449
carboxy,NCc1nccc(C(=O)O)n1,NCc1n[c]cc(C(=O)O)n1 + [H],450
nitro,NCc1nccc([N+](=O)[O-])n1,NCc1n[c]cc([N+](=O)[O-])n1 + [H],451